Bonds broken and formed, calculated (gas phase, 298.15 K, bond dissociation enthalpies in kcal/mol, machine-learned potential, ±0.5 kcal/mol)

O=[N+]([O-])c1nnn[nH]1 + [H][H] (hydrogen) → c1nnn[nH]1 + O=[NH+][O-]; broken C-N in O=[N+]([O-])c1nnn[nH]1 69.0, H-H in [H][H] (hydrogen) 104.1; formed C-H in c1nnn[nH]1 121.2, N-H in O=[NH+][O-] 70.4; ΔH 173.1 - 191.6 = -18.5 kcal/mol